Isomers, calculated (gas phase, 298.15 K):

**C5H7BrOS (±0.18 kcal/mol)**

{"isomer": "CS/C=C/[C@H](Br)C=O", "delta_h_relative_to_the_lowest_isomer_listed_kcal_per_mol": 1.0}
{"isomer": "CS/C=C\\[C@H](Br)C=O", "delta_h_relative_to_the_lowest_isomer_listed_kcal_per_mol": 0.0}

**C11H14O2 (±0.2 kcal/mol)**

{"isomer": "CCC/C(O)=C\\Oc1ccccc1", "delta_h_relative_to_the_lowest_isomer_listed_kcal_per_mol": 4.2}
{"isomer": "CCC/C(O)=C/Oc1ccccc1", "delta_h_relative_to_the_lowest_isomer_listed_kcal_per_mol": 0.0}

**C14H23FN2O (±0.3 kcal/mol)**

{"isomer": "C=C(C)C(=C)[C@H]1C[C@@H](F)N(C(C)C)[C@H]1NC(C)=O", "delta_h_relative_to_the_lowest_isomer_listed_kcal_per_mol": 1.8}
{"isomer": "C=C(C)C(=C)[C@H]1C[C@@H](F)N(C(C)C)[C@@H]1NC(C)=O", "delta_h_relative_to_the_lowest_isomer_listed_kcal_per_mol": 1.7}
{"isomer": "C=C(C)C(=C)[C@H]1C[C@H](F)N(C(C)C)[C@H]1NC(C)=O", "delta_h_relative_to_the_lowest_isomer_listed_kcal_per_mol": 0.5}
{"isomer": "C=C(C)C(=C)[C@H]1C[C@H](F)N(C(C)C)[C@@H]1NC(C)=O", "delta_h_relative_to_the_lowest_isomer_listed_kcal_per_mol": 0.0}

**C14H26N2O (±0.3 kcal/mol)**

{"isomer": "O[C@H]([C@H]1CCNC1)[C@@H]1CCN[C@H]2CCCC[C@H]12", "delta_h_relative_to_the_lowest_isomer_listed_kcal_per_mol": 7.8}
{"isomer": "O[C@H]([C@@H]1CCNC1)[C@H]1CCN[C@H]2CCCC[C@@H]12", "delta_h_relative_to_the_lowest_isomer_listed_kcal_per_mol": 6.1}
{"isomer": "O[C@H]([C@H]1CCNC1)[C@@H]1CCN[C@H]2CCCC[C@@H]12", "delta_h_relative_to_the_lowest_isomer_listed_kcal_per_mol": 1.9}
{"isomer": "O[C@H]([C@@H]1CCNC1)[C@H]1CCN[C@H]2CCCC[C@H]12", "delta_h_relative_to_the_lowest_isomer_listed_kcal_per_mol": 0.0}

**C3H6N2O3 (±0.4 kcal/mol)**

{"isomer": "CC/C(=N\\O)[N+](=O)[O-]", "delta_h_relative_to_the_lowest_isomer_listed_kcal_per_mol": 82.2}
{"isomer": "COC(=N)C[N+](=O)[O-]", "delta_h_relative_to_the_lowest_isomer_listed_kcal_per_mol": 53.0}
{"isomer": "CC(=O)NCON=O", "delta_h_relative_to_the_lowest_isomer_listed_kcal_per_mol": 30.6}
{"isomer": "NC(=O)/C(CO)=N/O", "delta_h_relative_to_the_lowest_isomer_listed_kcal_per_mol": 6.9}
{"isomer": "NN[C@H](C=O)C(=O)O", "delta_h_relative_to_the_lowest_isomer_listed_kcal_per_mol": 0.0}

**C11H8N6 (±0.3 kcal/mol)**

{"isomer": "C(=N/c1cccc2cnccc12)/n1cnnn1", "delta_h_relative_to_the_lowest_isomer_listed_kcal_per_mol": 3.6}
{"isomer": "C(=N\\c1cccc2cnccc12)/n1cnnn1", "delta_h_relative_to_the_lowest_isomer_listed_kcal_per_mol": 0.0}